## Torsional profiles (calculated, isolated molecules, the rest relaxed at each angle, atoms numbered as in the SMILES, hydrogens last, ±0.1 kcal/mol)

### CC#CCC(=O)C(C)=O

{"c4_c5_c7_c8_angle_degrees": 0, "torsional_energy_kcal_per_mol": 6.7}
{"c4_c5_c7_c8_angle_degrees": 30, "torsional_energy_kcal_per_mol": 6.4}
{"c4_c5_c7_c8_angle_degrees": 60, "torsional_energy_kcal_per_mol": 6.2}
{"c4_c5_c7_c8_angle_degrees": 90, "torsional_energy_kcal_per_mol": 4.9}
{"c4_c5_c7_c8_angle_degrees": 120, "torsional_energy_kcal_per_mol": 2.7}
{"c4_c5_c7_c8_angle_degrees": 150, "torsional_energy_kcal_per_mol": 0.8}
{"c4_c5_c7_c8_angle_degrees": 180, "torsional_energy_kcal_per_mol": 0.0}
{"c4_c5_c7_c8_angle_degrees": 210, "torsional_energy_kcal_per_mol": 0.8}
{"c4_c5_c7_c8_angle_degrees": 240, "torsional_energy_kcal_per_mol": 2.7}
{"c4_c5_c7_c8_angle_degrees": 270, "torsional_energy_kcal_per_mol": 4.9}
{"c4_c5_c7_c8_angle_degrees": 300, "torsional_energy_kcal_per_mol": 6.2}
{"c4_c5_c7_c8_angle_degrees": 330, "torsional_energy_kcal_per_mol": 6.4}

### C[SiH2]CF

{"c1_si2_c3_f4_angle_degrees": 0, "torsional_energy_kcal_per_mol": 1.7}
{"c1_si2_c3_f4_angle_degrees": 30, "torsional_energy_kcal_per_mol": 0.8}
{"c1_si2_c3_f4_angle_degrees": 60, "torsional_energy_kcal_per_mol": 0.0}
{"c1_si2_c3_f4_angle_degrees": 90, "torsional_energy_kcal_per_mol": 1.1}
{"c1_si2_c3_f4_angle_degrees": 120, "torsional_energy_kcal_per_mol": 2.3}
{"c1_si2_c3_f4_angle_degrees": 150, "torsional_energy_kcal_per_mol": 1.4}
{"c1_si2_c3_f4_angle_degrees": 180, "torsional_energy_kcal_per_mol": 0.5}
{"c1_si2_c3_f4_angle_degrees": 210, "torsional_energy_kcal_per_mol": 1.4}
{"c1_si2_c3_f4_angle_degrees": 240, "torsional_energy_kcal_per_mol": 2.3}
{"c1_si2_c3_f4_angle_degrees": 270, "torsional_energy_kcal_per_mol": 1.1}
{"c1_si2_c3_f4_angle_degrees": 300, "torsional_energy_kcal_per_mol": 0.0}
{"c1_si2_c3_f4_angle_degrees": 330, "torsional_energy_kcal_per_mol": 0.8}

### C/N=C(/C)SC

{"n2_c3_s5_c6_angle_degrees": 0, "torsional_energy_kcal_per_mol": 5.6}
{"n2_c3_s5_c6_angle_degrees": 30, "torsional_energy_kcal_per_mol": 3.9}
{"n2_c3_s5_c6_angle_degrees": 60, "torsional_energy_kcal_per_mol": 3.4}
{"n2_c3_s5_c6_angle_degrees": 90, "torsional_energy_kcal_per_mol": 4.3}
{"n2_c3_s5_c6_angle_degrees": 120, "torsional_energy_kcal_per_mol": 3.5}
{"n2_c3_s5_c6_angle_degrees": 150, "torsional_energy_kcal_per_mol": 1.1}
{"n2_c3_s5_c6_angle_degrees": 180, "torsional_energy_kcal_per_mol": 0.0}
{"n2_c3_s5_c6_angle_degrees": 210, "torsional_energy_kcal_per_mol": 1.1}
{"n2_c3_s5_c6_angle_degrees": 240, "torsional_energy_kcal_per_mol": 3.5}
{"n2_c3_s5_c6_angle_degrees": 270, "torsional_energy_kcal_per_mol": 4.3}
{"n2_c3_s5_c6_angle_degrees": 300, "torsional_energy_kcal_per_mol": 3.4}
{"n2_c3_s5_c6_angle_degrees": 330, "torsional_energy_kcal_per_mol": 3.9}

### CS(=O)(=O)C1C=CC=CC=C1

{"c1_s2_c5_c6_angle_degrees": 0, "torsional_energy_kcal_per_mol": 4.6}
{"c1_s2_c5_c6_angle_degrees": 30, "torsional_energy_kcal_per_mol": 2.4}
{"c1_s2_c5_c6_angle_degrees": 60, "torsional_energy_kcal_per_mol": 0.0}
{"c1_s2_c5_c6_angle_degrees": 90, "torsional_energy_kcal_per_mol": 0.9}
{"c1_s2_c5_c6_angle_degrees": 120, "torsional_energy_kcal_per_mol": 2.1}
{"c1_s2_c5_c6_angle_degrees": 150, "torsional_energy_kcal_per_mol": 0.7}
{"c1_s2_c5_c6_angle_degrees": 180, "torsional_energy_kcal_per_mol": 0.0}
{"c1_s2_c5_c6_angle_degrees": 210, "torsional_energy_kcal_per_mol": 0.7}
{"c1_s2_c5_c6_angle_degrees": 240, "torsional_energy_kcal_per_mol": 2.1}
{"c1_s2_c5_c6_angle_degrees": 270, "torsional_energy_kcal_per_mol": 0.9}
{"c1_s2_c5_c6_angle_degrees": 300, "torsional_energy_kcal_per_mol": 0.0}
{"c1_s2_c5_c6_angle_degrees": 330, "torsional_energy_kcal_per_mol": 2.4}

### C[S@@](=O)[C@@H]1CC[C@@H](F)C1

{"c1_s2_c4_c5_angle_degrees": 0, "torsional_energy_kcal_per_mol": 6.0}
{"c1_s2_c4_c5_angle_degrees": 30, "torsional_energy_kcal_per_mol": 4.6}
{"c1_s2_c4_c5_angle_degrees": 60, "torsional_energy_kcal_per_mol": 2.2}
{"c1_s2_c4_c5_angle_degrees": 90, "torsional_energy_kcal_per_mol": 4.8}
{"c1_s2_c4_c5_angle_degrees": 120, "torsional_energy_kcal_per_mol": 7.1}
{"c1_s2_c4_c5_angle_degrees": 150, "torsional_energy_kcal_per_mol": 5.1}
{"c1_s2_c4_c5_angle_degrees": 180, "torsional_energy_kcal_per_mol": 0.9}
{"c1_s2_c4_c5_angle_degrees": 210, "torsional_energy_kcal_per_mol": 1.7}
{"c1_s2_c4_c5_angle_degrees": 240, "torsional_energy_kcal_per_mol": 3.5}
{"c1_s2_c4_c5_angle_degrees": 270, "torsional_energy_kcal_per_mol": 1.3}
{"c1_s2_c4_c5_angle_degrees": 300, "torsional_energy_kcal_per_mol": 0.0}
{"c1_s2_c4_c5_angle_degrees": 330, "torsional_energy_kcal_per_mol": 3.2}

### C=C(C)CCC

{"c2_c4_c5_c6_angle_degrees": 0, "torsional_energy_kcal_per_mol": 5.6}
{"c2_c4_c5_c6_angle_degrees": 30, "torsional_energy_kcal_per_mol": 2.4}
{"c2_c4_c5_c6_angle_degrees": 60, "torsional_energy_kcal_per_mol": 0.0}
{"c2_c4_c5_c6_angle_degrees": 90, "torsional_energy_kcal_per_mol": 1.4}
{"c2_c4_c5_c6_angle_degrees": 120, "torsional_energy_kcal_per_mol": 3.0}
{"c2_c4_c5_c6_angle_degrees": 150, "torsional_energy_kcal_per_mol": 1.5}
{"c2_c4_c5_c6_angle_degrees": 180, "torsional_energy_kcal_per_mol": 0.2}
{"c2_c4_c5_c6_angle_degrees": 210, "torsional_energy_kcal_per_mol": 1.5}
{"c2_c4_c5_c6_angle_degrees": 240, "torsional_energy_kcal_per_mol": 3.0}
{"c2_c4_c5_c6_angle_degrees": 270, "torsional_energy_kcal_per_mol": 1.4}
{"c2_c4_c5_c6_angle_degrees": 300, "torsional_energy_kcal_per_mol": 0.0}
{"c2_c4_c5_c6_angle_degrees": 330, "torsional_energy_kcal_per_mol": 2.4}